Calculated positions (Å), a relaxed molecule. Atoms in the order of the SMILES, hydrogens last

C[S@](=O)/C=C/C(=O)Cc1ccc([N+](=O)[O-])cc1

atom x y z
C1 2.294 -3.323 -1.508
S2 2.639 -1.839 -2.466
O3 3.349 -0.896 -1.575
C4 0.953 -1.305 -2.560
C5 0.613 -0.134 -2.026
C6 -0.779 0.382 -2.126
O7 -1.653 -0.218 -2.715
C8 -1.051 1.689 -1.404
C9 -1.010 1.449 0.084
C10 0.063 1.886 0.858
C11 0.109 1.625 2.222
C12 -0.936 0.918 2.793
N13 -0.898 0.638 4.233
O14 0.069 1.038 4.863
O15 -1.838 0.021 4.714
C16 -2.017 0.465 2.052
C17 -2.044 0.734 0.692
H18 1.637 -3.977 -2.081
H19 3.250 -3.810 -1.337
H20 1.838 -3.028 -0.567
H21 0.252 -1.924 -3.109
H22 1.365 0.444 -1.501
H23 -2.031 2.046 -1.716
H24 -0.294 2.422 -1.685
H25 0.870 2.438 0.396
H26 0.931 1.956 2.836
H27 -2.808 -0.082 2.540
H28 -2.875 0.385 0.093

Bonds of each atom but hydrogen, with their lengths:
C1: S2 1.800, H18 1.090, H19 1.086, H20 1.086
S2: C1 1.800, O3 1.479, C4 1.771
O3: S2 1.479
C4: S2 1.771, C5 1.331, H21 1.084
C5: C4 1.331, C6 1.488, H22 1.084
C6: C5 1.488, O7 1.213, C8 1.518
O7: C6 1.213
C8: C6 1.518, C9 1.508, H23 1.089, H24 1.091
C9: C8 1.508, C10 1.393, C17 1.396
C10: C9 1.393, C11 1.390, H25 1.081
C11: C10 1.390, C12 1.385, H26 1.078
C12: C11 1.385, N13 1.467, C16 1.387
N13: C12 1.467, O14 1.221, O15 1.223
O14: N13 1.221
O15: N13 1.223
C16: C12 1.387, C17 1.387, H27 1.078
C17: C9 1.396, C16 1.387, H28 1.082

C4=C5 E: S2 and C6 on opposite sides